Conformers of CCO[C@@]1(C(=O)S(N)(=O)=O)C[C@@H](C)[C@@H]2CC[C@@]2(NO)[C@@H]1C=O (computed, isolated molecules, atoms numbered as in the SMILES, hydrogens last, ±0.1 kcal/mol):

| conformer | shape | ΔE (kcal/mol) |
| --- | --- | --- |
| 1 | C1-C2-O3-C4 173°; C2-O3-C4-C5 -64°; O3-C4-C5-O6 -50°; C4-C5-S7-N8 170°; C5-S7-N8-H28 -68°; O3 on C4 equatorial; C5 on C4 axial; C13 on C12 equatorial; C15 on C14 equatorial; C16 on C17 equatorial; N18 on C17 axial; C21 on C20 equatorial; hydrogen bond O19-H···O22 1.84 Å | 0.00 |
| 2 | C1-C2-O3-C4 166°; C2-O3-C4-C5 -63°; O3-C4-C5-O6 121°; C4-C5-S7-N8 -146°; C5-S7-N8-H28 -61° | 2.53 |
| 3 | C1-C2-O3-C4 -173°; C2-O3-C4-C5 72°; O3-C4-C5-O6 -56°; C4-C5-S7-N8 -170°; C5-S7-N8-H28 -163°; O3 on C4 equatorial; C5 on C4 axial; C13 on C12 equatorial; C15 on C14 equatorial; C16 on C17 equatorial; N18 on C17 axial; C21 on C20 equatorial; hydrogen bond O19-H···O6 1.62 Å | 4.41 |
| 4 | C1-C2-O3-C4 -174°; C2-O3-C4-C5 77°; O3-C4-C5-O6 -76°; C4-C5-S7-N8 -173°; C5-S7-N8-H28 71°; O3 on C4 equatorial; C5 on C4 axial; C13 on C12 equatorial; C15 on C14 equatorial; C16 on C17 equatorial; N18 on C17 axial; C21 on C20 equatorial; hydrogen bond N18-H···O10 2.21 Å | 10.16 |